**Computed conformers (gas phase, atoms numbered as in the SMILES, hydrogens last, ±0.004 eV)**

FC(F)(F)Oc1ccc2cnccc2c1:

conformer  shape                              relative energy (eV)
1          F1-C2-O5-C6 61°; C2-O5-C6-C7 180°  0.000
2          F1-C2-O5-C6 -60°; C2-O5-C6-C7 -1°  0.034

FC(F)(F)Oc1ccc2cnncc2c1:

conformer  shape                              relative energy (eV)
1          F1-C2-O5-C6 61°; C2-O5-C6-C7 179°  0.000
2          F1-C2-O5-C6 61°; C2-O5-C6-C7 -1°   0.034

FC(F)(F)Oc1ccc2nncc(CCOc3cnco3)c2c1:

conformer  shape                                                                                                     relative energy (eV)
1          F1-C2-O5-C6 59°; C2-O5-C6-C7 -177°; C12-C13-C14-C15 93°; C13-C14-C15-O16 67°; C14-C15-O16-C17 -178°       0.000
2          F1-C2-O5-C6 -61°; C2-O5-C6-C7 180°; C12-C13-C14-C15 103°; C13-C14-C15-O16 -64°; C14-C15-O16-C17 178°      0.019
3          F1-C2-O5-C6 -176°; C2-O5-C6-C7 103°; C12-C13-C14-C15 -101°; C13-C14-C15-O16 -178°; C14-C15-O16-C17 -179°  0.044
4          F1-C2-O5-C6 -176°; C2-O5-C6-C7 94°; C12-C13-C14-C15 100°; C13-C14-C15-O16 -65°; C14-C15-O16-C17 178°      0.047

FC(F)(F)Oc1ccc2nonc2c1:

conformer  shape                                 relative energy (eV)
1          F1-C2-O5-C6 -180°; C2-O5-C6-C7 -180°  0.000
2          F1-C2-O5-C6 179°; C2-O5-C6-C7 1°      0.070